Conformers (calculated, gas phase, atoms numbered as in the SMILES, hydrogens last, from a machine-learned potential, ±0.1 kcal/mol)

O=C(N[C@@H]1CCC[C@@H]2NCN[C@@H]2C1)N[C@]12COCC[C@H]1C2

conformer: shape | relative energy (kcal/mol)
- 1: O1-C2-N3-C4 9°; C2-N3-C4-C5 -164°; O1-C2-N14-C15 -170°; C2-N14-C15-C16 63° | 0.00
- 2: O1-C2-N3-C4 -163°; C2-N3-C4-C5 -169°; O1-C2-N14-C15 6°; C2-N14-C15-C16 74° | 2.73
- 3: O1-C2-N3-C4 -12°; C2-N3-C4-C5 -76°; O1-C2-N14-C15 -162°; C2-N14-C15-C16 68° | 3.26
- 4: O1-C2-N3-C4 -12°; C2-N3-C4-C5 73°; O1-C2-N14-C15 -5°; C2-N14-C15-C16 82° | 3.62
- 5: O1-C2-N3-C4 8°; C2-N3-C4-C5 66°; O1-C2-N14-C15 -169°; C2-N14-C15-C16 62° | 4.19

Nc1ccc(Cc2cccc(Cl)c2)cc1

- 1: H16-N1-C2-C3 157°; C4-C5-C6-C7 57°; C5-C6-C7-C8 58° | 0.00
- 2: H16-N1-C2-C3 28°; C4-C5-C6-C7 -130°; C5-C6-C7-C8 -117° | 0.02

CC[C@@H]1C[C@@H](O)CO1

- 1: C1-C2-C3-C4 -180°; C4-C5-O6-H18 68° | 0.00
- 2: C1-C2-C3-C4 179°; C4-C5-O6-H18 169° | 0.52
- 3: C1-C2-C3-C4 64°; C4-C5-O6-H18 70° | 0.77
- 4: C1-C2-C3-C4 55°; C4-C5-O6-H18 -65° | 1.21
- 5: C1-C2-C3-C4 57°; C4-C5-O6-H18 -171° | 1.92